Enthalpies of isomers (computed, isolated molecules, 298.15 K)

C10H16F2 (±0.9 kJ/mol)

isomer	enthalpy above the lowest of these (kJ/mol)
FC(F)[C@H]1CC[C@H]2CCCC[C@@H]21	0
FC(F)[C@H]1CC[C@@H]2CCCC[C@@H]21	3
FC(F)[C@H]1CC[C@@H]2CCCC[C@H]21	6
FC(F)[C@H]1CC[C@H]2CCCC[C@H]21	6

C10H10N4O2 (±1.1 kJ/mol)

isomer	enthalpy above the lowest of these (kJ/mol)
O/N=C/c1c[nH]cc1[C@H](O)c1ccncn1	0
O/N=C\c1c[nH]cc1[C@H](O)c1ccncn1	2

C8H11NO (±0.8 kJ/mol)

isomer	enthalpy above the lowest of these (kJ/mol)
C=C/C=C(\N)C(=O)C1CC1	0
C=C/C=C(/N)C(=O)C1CC1	18

C5ClF6N3O2 (±3 kJ/mol)

isomer	enthalpy above the lowest of these (kJ/mol)
FC(F)(F)Oc1nnc(OC(F)(F)F)c(Cl)n1	0
O=C(c1nonc1Cl)N(C(F)(F)F)C(F)(F)F	147

C7H9ClOS (±0.8 kJ/mol)

isomer	enthalpy above the lowest of these (kJ/mol)
C=C[C@H](C=O)S/C=C/CCl	0
C=C[C@H](C=O)S/C=C\CCl	0

C16H25NO (±1.2 kJ/mol)

isomer	enthalpy above the lowest of these (kJ/mol)
c1cc(CCC[C@]23CCCC[C@H]2COCC3)c[nH]1	0
c1cc(CCC[C@]23CCCC[C@@H]2COCC3)c[nH]1	5

C5H8O2S (±0.8 kJ/mol)

isomer	enthalpy above the lowest of these (kJ/mol)
C[S@](=O)/C=C/C=C\O	0
C[S@](=O)/C=C/C=C/O	0
C[S@](=O)/C=C\C=C/O	2
C[S@](=O)/C=C\C=C\O	7

C16H24N2O3S (±1.3 kJ/mol)

isomer	enthalpy above the lowest of these (kJ/mol)
CN[C@H]1CCC[C@]2(CCCc3cnoc3)CS[C@H](C(=O)O)[C@@H]12	0
CN[C@H]1CCC[C@@]2(CCCc3cnoc3)CS[C@H](C(=O)O)[C@H]12	1
CN[C@H]1CCC[C@]2(CCCc3cnoc3)CS[C@H](C(=O)O)[C@H]12	5
CN[C@H]1CCC[C@]2(CCCc3cnoc3)CS[C@@H](C(=O)O)[C@@H]12	35